Effects of one substituent (calculated, isolated molecules, 298.15 K, from a machine-learned potential, ±0.6 kcal/mol):

Bond dissociation enthalpy

| substituent | molecule | product | bond dissociation enthalpy (kcal/mol) |
| --- | --- | --- | --- |
| hydroxymethyl | CCC(N)C(=O)NCCO | CC[C](N)C(=O)NCCO + [H] | 82.4 |
| amino | CCC(N)C(=O)NCN | CC[C](N)C(=O)NCN + [H] | 83.7 |
| bromo | CCC(N)C(=O)NCBr | CC[C](N)C(=O)NCBr + [H] | 85.0 |
| methyl | CCNC(=O)C(N)CC | CCNC(=O)[C](N)CC + [H] | 85.3 |
| carbamoyl | CCC(N)C(=O)NCC(N)=O | CC[C](N)C(=O)NCC(N)=O + [H] | 85.4 |

| substituent | molecule | product | bond dissociation enthalpy (kcal/mol) |
| --- | --- | --- | --- |
| amino | NCC(=O)Nc1cccc(O)c1 | NCC(=O)Nc1c[c]cc(O)c1 + [H] | 112.8 |
| methyl | CCC(=O)Nc1cccc(O)c1 | CCC(=O)Nc1c[c]cc(O)c1 + [H] | 112.9 |
| methoxy | COCC(=O)Nc1cccc(O)c1 | COCC(=O)Nc1c[c]cc(O)c1 + [H] | 112.9 |
| methoxycarbonyl | COC(=O)CC(=O)Nc1cccc(O)c1 | COC(=O)CC(=O)Nc1c[c]cc(O)c1 + [H] | 112.9 |
| formyl | O=CCC(=O)Nc1cccc(O)c1 | O=CCC(=O)Nc1c[c]cc(O)c1 + [H] | 112.9 |

Esterification with methanol with CO

| substituent | molecule | product | reaction enthalpy (kcal/mol) |
| --- | --- | --- | --- |
| carboxy | C[Si](C)(C)CC(C(=O)O)C(=O)O | COC(=O)C(C[Si](C)(C)C)C(=O)O + O | -6.3 |
| difluoromethyl | C[Si](C)(C)CC(C(=O)O)C(F)F | COC(=O)C(C[Si](C)(C)C)C(F)F + O | -5.9 |
| chloro | C[Si](C)(C)CC(Cl)C(=O)O | COC(=O)C(Cl)C[Si](C)(C)C + O | -5.8 |
| cyclobutyl | C[Si](C)(C)CC(C(=O)O)C1CCC1 | COC(=O)C(C[Si](C)(C)C)C1CCC1 + O | -5.6 |
| H | C[Si](C)(C)CCC(=O)O | COC(=O)CC[Si](C)(C)C + O | -4.8 |